# Calculated conformers of COCC/N=C(/CCC#N)OC (gas phase, atoms numbered as in the SMILES, hydrogens last, ±0.4 kJ/mol)

conformer	shape	energy above the lowest (kJ/mol)
1	C1-O2-C3-C4 180°; O2-C3-C4-N5 180°; C3-C4-N5-C6 -179°; N5-C6-C7-C8 1°; C6-C7-C8-C9 -180°	0.0
2	C1-O2-C3-C4 165°; O2-C3-C4-N5 -67°; C3-C4-N5-C6 97°; N5-C6-C7-C8 10°; C6-C7-C8-C9 66°	2.0
3	C1-O2-C3-C4 -180°; O2-C3-C4-N5 -175°; C3-C4-N5-C6 -87°; N5-C6-C7-C8 1°; C6-C7-C8-C9 180°	3.2
4	C1-O2-C3-C4 -179°; O2-C3-C4-N5 180°; C3-C4-N5-C6 -175°; N5-C6-C7-C8 -9°; C6-C7-C8-C9 -70°	3.7